# Proton affinities (calculated, isolated molecules, 298.15 K, machine-learned potential, ±2 kJ/mol)

## CN(C=CCl)CCO

ion formed: atom, proton affinity (kJ/mol)
- C[NH+](C=CCl)CCO: N, 937

## CN(C)c1ccnc(F)c1

- CN(C)c1cc[nH+]c(F)c1: N, 963
- C[NH+](C)c1ccnc(F)c1: N, 881